Isomers (calculated, gas phase, 298.15 K)

**C13H16N2O (±0.011 eV)**

isomer,ΔH relative to the lowest isomer listed (eV)
c1ccc(/N=N/[C@@H]2OCC[C@@H]3CC[C@H]32)cc1,0.317
c1ccc(/N=N/[C@@H]2OCC[C@H]3CC[C@@H]32)cc1,0.303
c1ccc(/N=N/[C@@H]2OCC[C@@H]3CC[C@@H]32)cc1,0.000

**C7H12O2 (±0.018 eV)**

isomer,ΔH relative to the lowest isomer listed (eV)
CC(=O)OCC1CCC1,0.089
CC(=O)O[C@@H](C)C1CC1,0.000

**C12H18BrNO3 (±0.03 eV)**

isomer,ΔH relative to the lowest isomer listed (eV)
CCCCOc1cc([C@@H](C)CC(N)=O)c(Br)o1,0.000
C=C[C@@H]1CO[C@@H]([C@@H](C)[C@@H]2C[C@H]2Br)[C@@H]([N+](=O)[O-])C1,3.728

**C10H18ClN3O2S (±0.012 eV)**

isomer,ΔH relative to the lowest isomer listed (eV)
CC(=O)[C@@H](N)C(=O)NNC(C)(C)[C@@]1(Cl)CCS1,0.063
CC(=O)[C@@H](N)C(=O)NNC(C)(C)[C@]1(Cl)CCS1,0.000

**C6H12N2O3 (±0.02 eV)**

isomer,ΔH relative to the lowest isomer listed (eV)
O/N=C/ON[C@@H]1CCCCO1,4.113
CN(C)COC(=O)CC(N)=O,0.000
CN(C)[C@@H](CC=O)C[N+](=O)[O-],3.967

**C11H19N (±0.01 eV)**

isomer,ΔH relative to the lowest isomer listed (eV)
C=C(C)/C=C\N(C)CC1CCC1,0.285
C=C(C)/C=C/N(C)CC1CCC1,0.000

**C5H5FO4 (±0.009 eV)**

isomer,ΔH relative to the lowest isomer listed (eV)
O=C(O)[C@H]1COC(=O)[C@@H]1F,0.000
O=C1OC[C@@H](C(=O)O)[C@H]1F,0.015

**C9H14O2 (±0.02 eV)**

isomer,ΔH relative to the lowest isomer listed (eV)
C=C[C@@H](OC/C=C\O)C(=C)C,1.478
C=C[C@@H](O)OC/C=C/C(=C)C,1.267
C=C[C@@H](O)OC/C=C\C1CC1,1.814
C=CCO[C@@H](C=C)CC(C)=O,1.083
C=C(/C=C/C(=O)OC)C(C)C,0.000
C=C[C@@H](OC(C)=O)C1CCC1,0.363
C=CCOC(=O)CC1CCC1,0.538
C=C/C=C/CO[C@@H](C=C)OC,1.887
C=CC(C=C)OC/C=C/OC,2.191
C=CCOC/C=C/CC(C)=O,1.118
C=C[C@@H](C)OC(=O)CC1CC1,0.500
C=C[C@@H](OC/C=C\O)C1CC1,1.866